Conformers, computed (gas phase, atoms numbered as in the SMILES, hydrogens last, ±0.1 kcal/mol)

**O=S(=O)(NCCO)[C@@H]1SC[C@H](F)[C@@H]1F**

conformer  shape                                                                                                                     ΔE (kcal/mol)
1          O1-S2-N4-C5 -12°; S2-N4-C5-C6 85°; N4-C5-C6-O7 59°; C5-C6-O7-H20 -77°; O1-S2-C8-S9 -60°                                   0.00
2          O1-S2-N4-C5 34°; S2-N4-C5-C6 -139°; N4-C5-C6-O7 64°; C5-C6-O7-H20 -49°; O1-S2-C8-S9 -56°                                  0.09
3          O1-S2-N4-C5 164°; S2-N4-C5-C6 -155°; N4-C5-C6-O7 -58°; C5-C6-O7-H20 -74°; O1-S2-C8-S9 174°                                0.28
4          O1-S2-N4-C5 159°; S2-N4-C5-C6 -94°; N4-C5-C6-O7 79°; C5-C6-O7-H20 -38°; O1-S2-C8-S9 172°; hydrogen bond O7-H···O3 2.03 Å  0.36
5          O1-S2-N4-C5 -139°; S2-N4-C5-C6 84°; N4-C5-C6-O7 59°; C5-C6-O7-H20 -164°; O1-S2-C8-S9 -174°                                2.01

**O=C(O)C(=O)CC(=O)C(=O)O**

conformer  shape                                                                                                                                                         ΔE (kcal/mol)
1          O1-C2-O3-H12 180°; O1-C2-C4-O5 177°; C2-C4-C6-C7 -41°; C4-C6-C7-O8 145°; C6-C7-C9-O10 1°; hydrogen bond O3-H···O5 2.07 Å; hydrogen bond O11-H···O8 2.07 Å     0.00
2          O1-C2-O3-H12 -180°; O1-C2-C4-O5 177°; C2-C4-C6-C7 -163°; C4-C6-C7-O8 -116°; C6-C7-C9-O10 2°; hydrogen bond O3-H···O5 2.07 Å; hydrogen bond O11-H···O8 2.07 Å  1.91
3          O1-C2-O3-H12 180°; O1-C2-C4-O5 178°; C2-C4-C6-C7 -40°; C4-C6-C7-O8 145°; C6-C7-C9-O10 0°; hydrogen bond O3-H···O5 2.05 Å                                      2.52
4          O1-C2-O3-H12 -179°; O1-C2-C4-O5 176°; C2-C4-C6-C7 -66°; C4-C6-C7-O8 -19°; C6-C7-C9-O10 4°; hydrogen bond O3-H···O5 2.06 Å                                     3.87
5          O1-C2-O3-H12 1°; O1-C2-C4-O5 170°; C2-C4-C6-C7 -64°; C4-C6-C7-O8 -13°; C6-C7-C9-O10 -1°; hydrogen bond O11-H···O8 2.05 Å                                      3.89